Computed reaction energies (isolated molecules, 298.15 K, ±0.6 kcal/mol)

| reaction | ΔH (kcal/mol) | Gibbs energy of reaction (kcal/mol) | log10 K |
| --- | --- | --- | --- |
| CC#CCC(O)(Br)CC1CC1 ⇌ CC#CCC(O)=CC1CC1 + hydrogen bromide (Br) | 16.9 | 5.6 | -4.1 |
| CC#CCC(O)CC1CC1 ⇌ CC#CCC(O)=CC1CC1 + hydrogen ([H][H]) | 24.8 | 15.8 | -11.6 |
| CC#CCC(O)=CCCC ⇌ CC#CCC(O)=CC1CC1 + hydrogen ([H][H]) | 34.7 | 27.1 | -19.9 |
| CC#CCC(O)C(Br)C1CC1 ⇌ CC#CCC(O)=CC1CC1 + hydrogen bromide (Br) | 13.2 | 1.9 | -1.4 |